Calculated conformers of NCC1CCCCCC1 (isolated molecules, atoms numbered as in the SMILES, hydrogens last, ±0.1 kcal/mol)

conformer	shape	energy above the lowest (kcal/mol)
1	H10-N1-C2-C3 68°; N1-C2-C3-C4 63°	0.00
2	H10-N1-C2-C3 174°; N1-C2-C3-C4 -65°	0.13
3	H10-N1-C2-C3 -57°; N1-C2-C3-C4 177°	0.16
4	H10-N1-C2-C3 -73°; N1-C2-C3-C4 60°	0.32
5	H10-N1-C2-C3 -58°; N1-C2-C3-C4 61°	0.65